Computed vibrations (isolated molecules, harmonic)

**Cc1ccc(Cl)c(N)c1S(N)(=O)=O, C7H9ClN2O2S**

Harmonic vibrations (cm^-1): 64, 98, 111, 180, 213, 219, 274, 283, 309, 316, 339, 367, 382, 400, 465, 483, 507, 542, 560, 581, 592, 619, 682, 695, 746, 780, 816, 819, 880, 963, 978, 1063, 1067, 1111, 1118, 1151, 1178, 1203, 1274, 1302, 1323, 1407, 1427, 1445, 1491, 1498, 1512, 1600, 1614, 1625, 1660, 3062, 3139, 3146, 3194, 3213, 3490, 3514, 3618, 3632
Zero-point energy: 432.7 kJ/mol
Entropy at 298.15 K (vibrations below 60 cm^-1 counted as 60): 453.4 J/(mol K)
Rotational constants (GHz): 1.064, 0.490, 0.362

**Cc1ccc(F)cc1C(C)(C)C, C11H15F**

Harmonic vibrations (cm^-1): 65, 104, 146, 190, 203, 240, 249, 275, 317, 336, 348, 351, 383, 410, 421, 463, 483, 513, 574, 624, 702, 737, 758, 825, 832, 894, 946, 951, 953, 957, 961, 1017, 1046, 1049, 1064, 1102, 1156, 1212, 1237, 1244, 1249, 1297, 1305, 1318, 1398, 1402, 1419, 1433, 1441, 1486, 1490, 1494, 1505, 1512, 1514, 1520, 1534, 1537, 1634, 1659, 3033, 3035, 3040, 3049, 3103, 3104, 3112, 3113, 3116, 3134, 3157, 3166, 3178, 3220, 3239
Zero-point energy: 611.8 kJ/mol
Entropy at 298.15 K (vibrations below 60 cm^-1 counted as 60): 440.7 J/(mol K)
Rotational constants (GHz): 1.378, 0.725, 0.533

**Cc1ccc(F)cc1NOC(F)(F)F, C8H7F4NO**

Harmonic vibrations (cm^-1): 35, 44, 68, 138, 181, 186, 193, 251, 295, 340, 353, 437, 452, 457, 468, 526, 567, 601, 621, 644, 684, 711, 738, 791, 820, 858, 882, 901, 953, 992, 1024, 1064, 1079, 1133, 1187, 1215, 1243, 1267, 1288, 1296, 1314, 1333, 1420, 1470, 1482, 1497, 1516, 1548, 1650, 1672, 3020, 3084, 3134, 3185, 3224, 3241, 3519
Zero-point energy: 384.5 kJ/mol
Entropy at 298.15 K (vibrations below 60 cm^-1 counted as 60): 461.6 J/(mol K)
Rotational constants (GHz): 1.121, 0.418, 0.324

**Cc1ccc(N(C)C)c([Si](C)(C)C)c1, C12H21NSi**

Harmonic vibrations (cm^-1): 31, 34, 63, 89, 105, 109, 156, 157, 170, 178, 198, 203, 222, 224, 242, 246, 257, 270, 317, 366, 383, 399, 478, 482, 538, 576, 634, 677, 694, 696, 701, 711, 753, 766, 786, 845, 855, 858, 863, 901, 916, 969, 974, 1016, 1065, 1067, 1096, 1118, 1155, 1174, 1198, 1235, 1248, 1277, 1278, 1285, 1290, 1300, 1329, 1416, 1419, 1440, 1456, 1463, 1464, 1466, 1468, 1473, 1482, 1491, 1496, 1501, 1504, 1505, 1515, 1528, 1611, 1642, 2962, 2966, 3023, 3027, 3027, 3037, 3071, 3071, 3102, 3103, 3103, 3105, 3107, 3123, 3124, 3125, 3129, 3130, 3160, 3163, 3181
Zero-point energy: 791.9 kJ/mol
Entropy at 298.15 K (vibrations below 60 cm^-1 counted as 60): 561.5 J/(mol K)
Rotational constants (GHz): 0.708, 0.540, 0.364